Calculated conformers (gas phase, atoms numbered as in the SMILES, hydrogens last, from a machine-learned potential, ±0.004 eV):

O=S(=O)(Nc1cscc1NO)[C@@H]1CCC[C@@H]2CCCN[C@@H]21:

conformer  shape                                                                                                                                                                                                                                      relative energy (eV)
1          O1-S2-N4-C5 167°; S2-N4-C5-C6 -52°; C8-C9-N10-O11 -13°; C9-N10-O11-H26 121°; O1-S2-C12-C13 171°; S2 on C12 equatorial; C17 on C16 equatorial; N20 on C21 axial; C15 on C16 axial; C12 on C21 equatorial; hydrogen bond N4-H···N20 2.10 Å   0.000
2          O1-S2-N4-C5 171°; S2-N4-C5-C6 39°; C8-C9-N10-O11 -12°; C9-N10-O11-H26 -118°; O1-S2-C12-C13 70°; S2 on C12 equatorial; C17 on C16 equatorial; N20 on C21 axial; C15 on C16 axial; C12 on C21 equatorial; hydrogen bond N20-H···O1 2.14 Å    0.028
3          O1-S2-N4-C5 57°; S2-N4-C5-C6 -31°; C8-C9-N10-O11 6°; C9-N10-O11-H26 121°; O1-S2-C12-C13 -174°; S2 on C12 equatorial; C17 on C16 equatorial; N20 on C21 axial; C15 on C16 axial; C12 on C21 equatorial; hydrogen bond N20-H···O3 2.27 Å     0.028
4          O1-S2-N4-C5 -167°; S2-N4-C5-C6 125°; C8-C9-N10-O11 127°; C9-N10-O11-H26 107°; O1-S2-C12-C13 174°; S2 on C12 equatorial; C17 on C16 equatorial; N20 on C21 axial; C15 on C16 axial; C12 on C21 equatorial; hydrogen bond O11-H···O3 1.88 Å  0.096

O=S(=O)(Nc1cscc1NO)[C@@H]1CCC[C@@H]2CCCN[C@H]21:

conformer  shape                                                                                                                                                                                                                                                                                relative energy (eV)
1          O1-S2-N4-C5 -179°; S2-N4-C5-C6 63°; C8-C9-N10-O11 136°; C9-N10-O11-H26 111°; O1-S2-C12-C13 87°; S2 on C12 equatorial; C17 on C16 equatorial; N20 on C21 equatorial; C15 on C16 equatorial; C12 on C21 equatorial; hydrogen bond N4-H···O11 2.16 Å; hydrogen bond O11-H···N20 1.94 Å  0.000
2          O1-S2-N4-C5 -55°; S2-N4-C5-C6 97°; C8-C9-N10-O11 -12°; C9-N10-O11-H26 121°; O1-S2-C12-C13 -21°; S2 on C12 equatorial; C17 on C16 equatorial; N20 on C21 equatorial; C15 on C16 equatorial; C12 on C21 equatorial; hydrogen bond N4-H···N20 2.12 Å; hydrogen bond N10-H···O3 2.19 Å   0.169
3          O1-S2-N4-C5 -51°; S2-N4-C5-C6 57°; C8-C9-N10-O11 -5°; C9-N10-O11-H26 118°; O1-S2-C12-C13 -50°; hydrogen bond N10-H···N20 1.96 Å                                                                                                                                                      0.191
4          O1-S2-N4-C5 172°; S2-N4-C5-C6 43°; C8-C9-N10-O11 -135°; C9-N10-O11-H26 39°; O1-S2-C12-C13 85°; hydrogen bond N4-H···O11 2.09 Å; hydrogen bond O11-H···N20 1.85 Å                                                                                                                     0.208
5          O1-S2-N4-C5 69°; S2-N4-C5-C6 127°; C8-C9-N10-O11 125°; C9-N10-O11-H26 107°; O1-S2-C12-C13 -26°; S2 on C12 equatorial; C17 on C16 equatorial; N20 on C21 equatorial; C15 on C16 equatorial; C12 on C21 equatorial; hydrogen bond O11-H···O1 1.88 Å                                    0.227

O=S(=O)(Nc1cscc1NO)[C@@H]1CCC[C@H]2CCCN[C@@H]21:

conformer  shape                                                                                                                                                                                                                                        relative energy (eV)
1          O1-S2-N4-C5 180°; S2-N4-C5-C6 80°; C8-C9-N10-O11 132°; C9-N10-O11-H26 113°; O1-S2-C12-C13 91°; hydrogen bond N4-H···O11 2.24 Å; hydrogen bond O11-H···N20 1.79 Å; hydrogen bond N20-H···O1 2.08 Å                                            0.000
2          O1-S2-N4-C5 -62°; S2-N4-C5-C6 64°; C8-C9-N10-O11 -18°; C9-N10-O11-H26 119°; O1-S2-C12-C13 -44°; hydrogen bond N10-H···N20 2.02 Å; hydrogen bond N20-H···O3 2.15 Å                                                                            0.115
3          O1-S2-N4-C5 -178°; S2-N4-C5-C6 19°; C8-C9-N10-O11 4°; C9-N10-O11-H26 -120°; O1-S2-C12-C13 99°; S2 on C12 axial; C17 on C16 equatorial; N20 on C21 equatorial; C15 on C16 equatorial; C12 on C21 equatorial; hydrogen bond N20-H···O1 2.25 Å  0.121
4          O1-S2-N4-C5 77°; S2-N4-C5-C6 98°; C8-C9-N10-O11 -12°; C9-N10-O11-H26 122°; O1-S2-C12-C13 -165°; hydrogen bond N4-H···N20 2.09 Å; hydrogen bond N10-H···O1 2.18 Å; hydrogen bond N20-H···O1 2.25 Å                                            0.241
5          O1-S2-N4-C5 160°; S2-N4-C5-C6 -35°; C8-C9-N10-O11 -122°; C9-N10-O11-H26 47°; O1-S2-C12-C13 -167°; hydrogen bond N4-H···N20 2.21 Å; hydrogen bond N20-H···O1 2.20 Å                                                                           0.260

O=S(=O)(Nc1cscc1NO)[C@@H]1CCC[C@H]2CCCN[C@H]21:

conformer  shape                                                                                                                                                                                                                                     relative energy (eV)
1          O1-S2-N4-C5 60°; S2-N4-C5-C6 -33°; C8-C9-N10-O11 6°; C9-N10-O11-H26 122°; O1-S2-C12-C13 -168°; S2 on C12 equatorial; C17 on C16 axial; N20 on C21 equatorial; C15 on C16 equatorial; C12 on C21 axial                                     0.000
2          O1-S2-N4-C5 41°; S2-N4-C5-C6 -18°; C8-C9-N10-O11 10°; C9-N10-O11-H26 -122°; O1-S2-C12-C13 -177°; S2 on C12 equatorial; C17 on C16 axial; N20 on C21 equatorial; C15 on C16 equatorial; C12 on C21 axial; hydrogen bond N20-H···O1 2.20 Å  0.052
3          O1-S2-N4-C5 -46°; S2-N4-C5-C6 98°; C8-C9-N10-O11 -8°; C9-N10-O11-H26 122°; O1-S2-C12-C13 -166°; S2 on C12 equatorial; C17 on C16 axial; N20 on C21 equatorial; C15 on C16 equatorial; C12 on C21 axial; hydrogen bond N10-H···O3 2.22 Å   0.094
4          O1-S2-N4-C5 131°; S2-N4-C5-C6 55°; C8-C9-N10-O11 0°; C9-N10-O11-H26 121°; O1-S2-C12-C13 -61°; S2 on C12 axial; C17 on C16 equatorial; N20 on C21 axial; C15 on C16 axial; C12 on C21 equatorial                                           0.140
5          O1-S2-N4-C5 -17°; S2-N4-C5-C6 -118°; C8-C9-N10-O11 14°; C9-N10-O11-H26 59°; O1-S2-C12-C13 57°; S2 on C12 axial; C17 on C16 equatorial; N20 on C21 axial; C15 on C16 axial; C12 on C21 equatorial; hydrogen bond N10-H···O1 2.11 Å         0.145

O=S(=O)(Nc1cscn1)c1nnno1:

conformer  shape                                                    relative energy (eV)
1          O1-S2-N4-C5 -46°; S2-N4-C5-C6 32°; O1-S2-C10-N11 128°    0.000
2          O1-S2-N4-C5 48°; S2-N4-C5-C6 -29°; O1-S2-C10-N11 -18°    0.027
3          O1-S2-N4-C5 -179°; S2-N4-C5-C6 -145°; O1-S2-C10-N11 67°  0.099

O=S(=O)(Nc1cscn1)c1nnns1:

conformer  shape                                                   relative energy (eV)
1          O1-S2-N4-C5 51°; S2-N4-C5-C6 -38°; O1-S2-C10-N11 -163°  0.000
2          O1-S2-N4-C5 -48°; S2-N4-C5-C6 44°; O1-S2-C10-N11 52°    0.026
3          O1-S2-N4-C5 48°; S2-N4-C5-C6 -35°; O1-S2-C10-N11 -47°   0.026